Effects of one substituent (computed, gas phase, 298.15 K, ±0.02 eV)

Bond dissociation enthalpy:

substituent: molecule | product | bond dissociation enthalpy (eV)
phenyl: C=CN1CCN(c2ccccc2)CC1 | C=CN1C[CH]N(c2ccccc2)CC1 + [H] | 3.883
hydroxymethyl: C=CN1CCN(CO)CC1 | C=CN1C[CH]N(CO)CC1 + [H] | 3.913
isopropyl: C=CN1CCN(C(C)C)CC1 | C=CN1C[CH]N(C(C)C)CC1 + [H] | 3.991
tert-butyl: C=CN1CCN(C(C)(C)C)CC1 | C=CN1C[CH]N(C(C)(C)C)CC1 + [H] | 4.012
vinyl: C=CN1CCN(C=C)CC1 | C=CN1[CH]CN(C=C)CC1 + [H] | 4.013
aminomethyl: C=CN1CCN(CN)CC1 | C=CN1C[CH]N(CN)CC1 + [H] | 4.028
H: C=CN1CCNCC1 | C=CN1C[CH]NCC1 + [H] | 4.031
carbamoyl: C=CN1CCN(C(N)=O)CC1 | C=CN1C[CH]N(C(N)=O)CC1 + [H] | 4.031
ethyl: C=CN1CCN(CC)CC1 | C=CN1C[CH]N(CC)CC1 + [H] | 4.039
dimethylamino: C=CN1CCN(N(C)C)CC1 | C=CN1C[CH]N(N(C)C)CC1 + [H] | 4.039
methyl: C=CN1CCN(C)CC1 | C=CN1C[CH]N(C)CC1 + [H] | 4.040
benzyl: C=CN1CCN(Cc2ccccc2)CC1 | C=CN1C[CH]N(Cc2ccccc2)CC1 + [H] | 4.066
methylthio: C=CN1CCN(SC)CC1 | C=CN1C[CH]N(SC)CC1 + [H] | 4.068
cyclopropyl: C=CN1CCN(C2CC2)CC1 | C=CN1C[CH]N(C2CC2)CC1 + [H] | 4.071
amino: C=CN1CCN(N)CC1 | C=CN1C[CH]N(N)CC1 + [H] | 4.082
formyl: C=CN1CCN(C=O)CC1 | C=CN1C[CH]N(C=O)CC1 + [H] | 4.086
acetyl: C=CN1CCN(C(C)=O)CC1 | C=CN1C[CH]N(C(C)=O)CC1 + [H] | 4.088
carboxy: C=CN1CCN(C(=O)O)CC1 | C=CN1C[CH]N(C(=O)O)CC1 + [H] | 4.095
ethynyl: C#CN1CCN(C=C)CC1 | C#CN1[CH]CN(C=C)CC1 + [H] | 4.112
acetamido: C=CN1CCN(NC(C)=O)CC1 | C=CN1C[CH]N(NC(C)=O)CC1 + [H] | 4.116
methoxycarbonyl: C=CN1CCN(C(=O)OC)CC1 | C=CN1C[CH]N(C(=O)OC)CC1 + [H] | 4.116
nitro: C=CN1CCN([N+](=O)[O-])CC1 | C=CN1C[CH]N([N+](=O)[O-])CC1 + [H] | 4.132
cyano: C=CN1CCN(C#N)CC1 | C=CN1C[CH]N(C#N)CC1 + [H] | 4.153
methylsulfonyl: C=CN1CCN(S(C)(=O)=O)CC1 | C=CN1C[CH]N(S(C)(=O)=O)CC1 + [H] | 4.154
trifluoromethyl: C=CN1CCN(C(F)(F)F)CC1 | C=CN1C[CH]N(C(F)(F)F)CC1 + [H] | 4.176
hydroxy: C=CN1CCN(O)CC1 | C=CN1C[CH]N(O)CC1 + [H] | 4.179
methoxy: C=CN1CCN(OC)CC1 | C=CN1C[CH]N(OC)CC1 + [H] | 4.185
acetoxy: C=CN1CCN(OC(C)=O)CC1 | C=CN1C[CH]N(OC(C)=O)CC1 + [H] | 4.192
mercapto: C=CN1CCN(S)CC1 | C=CN1C[CH]N(S)CC1 + [H] | 4.200
fluoro: C=CN1CCN(F)CC1 | C=CN1C[CH]N(F)CC1 + [H] | 4.218

Deprotonation enthalpy:

substituent: molecule | product | deprotonation enthalpy (eV)
nitro: COC(=O)CNS(=O)(=O)C[N+](=O)[O-] | COC(=O)CNS(=O)(=O)[CH-][N+](=O)[O-] | 14.176
formyl: COC(=O)CNS(=O)(=O)CC=O | COC(=O)CNS(=O)(=O)[CH-]C=O | 14.481
methylsulfonyl: COC(=O)CNS(=O)(=O)CS(C)(=O)=O | COC(=O)CNS(=O)(=O)[CH-]S(C)(=O)=O | 14.481
carboxy: COC(=O)CNS(=O)(=O)CC(=O)O | COC(=O)CNS(=O)(=O)[CH-]C(=O)O | 14.560
cyano: COC(=O)CNS(=O)(=O)CC#N | COC(=O)CNS(=O)(=O)[CH-]C#N | 14.633
acetyl: COC(=O)CNS(=O)(=O)CC(C)=O | COC(=O)CNS(=O)(=O)[CH-]C(C)=O | 14.762
methoxycarbonyl: COC(=O)CNS(=O)(=O)CC(=O)OC | COC(=O)[CH-]S(=O)(=O)NCC(=O)OC | 14.773
carbamoyl: COC(=O)CNS(=O)(=O)CC(N)=O | COC(=O)CNS(=O)(=O)[CH-]C(N)=O | 14.844
trifluoromethyl: COC(=O)CNS(=O)(=O)CC(F)(F)F | COC(=O)CNS(=O)(=O)[CH-]C(F)(F)F | 14.983
ethynyl: C#CCS(=O)(=O)NCC(=O)OC | C#C[CH-]S(=O)(=O)NCC(=O)OC | 15.068
vinyl: C=CCS(=O)(=O)NCC(=O)OC | C=C[CH-]S(=O)(=O)NCC(=O)OC | 15.171
phenyl: COC(=O)CNS(=O)(=O)Cc1ccccc1 | COC(=O)CNS(=O)(=O)[CH-]c1ccccc1 | 15.226
methylthio: COC(=O)CNS(=O)(=O)CSC | COC(=O)CNS(=O)(=O)[CH-]SC | 15.262
bromo: COC(=O)CNS(=O)(=O)CBr | COC(=O)CNS(=O)(=O)[CH-]Br | 15.348
mercapto: COC(=O)CNS(=O)(=O)CS | COC(=O)CNS(=O)(=O)[CH-]S | 15.431
chloro: COC(=O)CNS(=O)(=O)CCl | COC(=O)CNS(=O)(=O)[CH-]Cl | 15.463
hydroxymethyl: COC(=O)CNS(=O)(=O)CCO | COC(=O)CNS(=O)(=O)[CH-]CO | 15.481
acetamido: COC(=O)CNS(=O)(=O)CNC(C)=O | COC(=O)CNS(=O)(=O)[CH-]NC(C)=O | 15.490
benzyl: COC(=O)CNS(=O)(=O)CCc1ccccc1 | COC(=O)CNS(=O)(=O)[CH-]Cc1ccccc1 | 15.697
acetoxy: COC(=O)CNS(=O)(=O)COC(C)=O | COC(=O)CNS(=O)(=O)[CH-]OC(C)=O | 15.760
cyclopropyl: COC(=O)CNS(=O)(=O)CC1CC1 | COC(=O)CNS(=O)(=O)[CH-]C1CC1 | 15.760
aminomethyl: COC(=O)CNS(=O)(=O)CCN | COC(=O)CNS(=O)(=O)[CH-]CN | 15.783
tert-butyl: COC(=O)CNS(=O)(=O)CC(C)(C)C | COC(=O)CNS(=O)(=O)[CH-]C(C)(C)C | 15.788
isopropyl: COC(=O)CNS(=O)(=O)CC(C)C | COC(=O)CNS(=O)(=O)[CH-]C(C)C | 15.798
H: COC(=O)CNS(C)(=O)=O | [CH2-]S(=O)(=O)NCC(=O)OC | 15.818
dimethylamino: COC(=O)CNS(=O)(=O)CN(C)C | COC(=O)CNS(=O)(=O)[CH-]N(C)C | 15.830
fluoro: COC(=O)CNS(=O)(=O)CF | COC(=O)CNS(=O)(=O)[CH-]F | 15.852
ethyl: CCCS(=O)(=O)NCC(=O)OC | CC[CH-]S(=O)(=O)NCC(=O)OC | 15.877
methyl: CCS(=O)(=O)NCC(=O)OC | C[CH-]S(=O)(=O)NCC(=O)OC | 15.920
methoxy: COCS(=O)(=O)NCC(=O)OC | CO[CH-]S(=O)(=O)NCC(=O)OC | 15.937
amino: COC(=O)CNS(=O)(=O)CN | COC(=O)CNS(=O)(=O)[CH-]N | 15.964
hydroxy: COC(=O)CNS(=O)(=O)CO | COC(=O)CNS(=O)(=O)[CH-]O | 16.035